Proton affinities of CC(=O)OC1CCCC(C2CC2)O1, calculated (isolated molecules, 298.15 K, machine-learned potential, ±0.6 kcal/mol):

{"ion_formed": "CC(=[OH+])OC1CCCC(C2CC2)O1", "atom": "O", "proton_affinity_kcal_per_mol": 210.7}
{"ion_formed": "CC(=O)OC1CCCC(C2CC2)[OH+]1", "atom": "O", "proton_affinity_kcal_per_mol": 207.8}